# Conformers (calculated, gas phase, atoms numbered as in the SMILES, hydrogens last, ±0.1 kcal/mol)

## CSCNC(=O)CCF

conformer	shape	energy above the lowest (kcal/mol)
1	C1-S2-C3-N4 63°; S2-C3-N4-C5 -104°; C3-N4-C5-O6 -8°; N4-C5-C7-C8 -123°; C5-C7-C8-F9 67°	0.00
2	C1-S2-C3-N4 -66°; S2-C3-N4-C5 104°; C3-N4-C5-O6 4°; N4-C5-C7-C8 -35°; C5-C7-C8-F9 70°	0.74
3	C1-S2-C3-N4 65°; S2-C3-N4-C5 -107°; C3-N4-C5-O6 -4°; N4-C5-C7-C8 125°; C5-C7-C8-F9 -69°	0.93
4	C1-S2-C3-N4 -67°; S2-C3-N4-C5 105°; C3-N4-C5-O6 8°; N4-C5-C7-C8 -156°; C5-C7-C8-F9 -178°	1.38
5	C1-S2-C3-N4 66°; S2-C3-N4-C5 -104°; C3-N4-C5-O6 -6°; N4-C5-C7-C8 -167°; C5-C7-C8-F9 179°	1.40

## C1C[C@H]2C[C@@H]3OCC[C@]23C1

conformer	shape	energy above the lowest (kcal/mol)
1	differs in other angles	0.00
2	differs in other angles	2.13
3	differs in other angles	3.07
4	differs in other angles	5.26

## FC(F)(F)[C@H]1CO[C@H]2CCC[C@H]2[C@@H]1S

conformer	shape	energy above the lowest (kcal/mol)
1	F1-C2-C5-C6 -57°; C12-C13-S14-H27 177°; C2 on C5 axial; C9 on C8 equatorial; C11 on C12 axial; S14 on C13 axial	0.00
2	F1-C2-C5-C6 61°; C12-C13-S14-H27 172°	0.04
3	F1-C2-C5-C6 -176°; C12-C13-S14-H27 -53°; C2 on C5 axial; C9 on C8 equatorial; C11 on C12 axial; S14 on C13 axial	0.45
4	F1-C2-C5-C6 -73°; C12-C13-S14-H27 171°; C2 on C5 equatorial; C9 on C8 axial; C11 on C12 equatorial; S14 on C13 equatorial	0.48
5	F1-C2-C5-C6 -72°; C12-C13-S14-H27 53°	1.22

## FC(F)(F)[C@H]1CO[C@H]2CCC[C@@H]2[C@@H]1S

conformer	shape	energy above the lowest (kcal/mol)
1	F1-C2-C5-C6 176°; C12-C13-S14-H27 175°; C2 on C5 axial; C9 on C8 equatorial; C11 on C12 equatorial; S14 on C13 axial	0.00
2	F1-C2-C5-C6 61°; C12-C13-S14-H27 -174°	3.90
3	F1-C2-C5-C6 -60°; C12-C13-S14-H27 71°	4.50